**Reaction enthalpies from bond strengths (calculated, isolated molecules, 298.15 K, bond dissociation enthalpies in kJ/mol, ±1.8 kJ/mol)**

CC(=O)CC(=O)C#N + [H][H] -> C + N#CC(=O)CC=O
Broken: C-C in CC(=O)CC(=O)C#N 360.7, H-H in [H][H] 435.4
Formed: C-H in C 438.0, C-H in N#CC(=O)CC=O 375.7
ΔH = 796.1 - 813.7 = -17.6 kJ/mol

CC(=O)CC(N)=O + BrBr -> CBr + NC(=O)CC(=O)Br
Broken: C-C in CC(=O)CC(N)=O 360.4, Br-Br in BrBr 192.5
Formed: C-Br in CBr 293.5, C-Br in NC(=O)CC(=O)Br 286.9
ΔH = 552.9 - 580.4 = -27.5 kJ/mol

CC(=O)CCl + Br -> O=C(Br)CCl + C
Broken: C-C in CC(=O)CCl 354.7, Br-H in Br 364.7
Formed: C-Br in O=C(Br)CCl 283.0, C-H in C 438.0
ΔH = 719.4 - 721.0 = -1.6 kJ/mol

CC(=O)CF + OO -> O=C(CO)CF + O
Broken: C-H in CC(=O)CF 400.6, O-O in OO 209.5
Formed: C-O in O=C(CO)CF 370.7, H-O in O 496.4
ΔH = 610.1 - 867.1 = -257.0 kJ/mol

CC(=O)CN + BrBr -> CC(=O)Br + NCBr
Broken: C-C in CC(=O)CN 322.1, Br-Br in BrBr 192.5
Formed: C-Br in CC(=O)Br 290.0, C-Br in NCBr 285.1
ΔH = 514.6 - 575.1 = -60.5 kJ/mol

CC(=O)Cl + [H][H] -> CC=O + Cl
Broken: C-Cl in CC(=O)Cl 352.4, H-H in [H][H] 435.4
Formed: C-H in CC=O 372.9, Cl-H in Cl 431.1
ΔH = 787.8 - 804.0 = -16.2 kJ/mol

CC(=O)F + C -> CCC(=O)F + [H][H]
Broken: C-H in CC(=O)F 412.9, C-H in C 438.0
Formed: C-C in CCC(=O)F 363.7, H-H in [H][H] 435.4
ΔH = 850.9 - 799.1 = 51.8 kJ/mol